Proton affinities (computed, isolated molecules, 298.15 K, from a machine-learned potential, ±0.5 kcal/mol)

CC(=O)c1cocc1CO

ion formed: atom; proton affinity (kcal/mol)
CC(=[OH+])c1cocc1CO: O; 214.6

C#CCS

C#CC[SH2+]: S; 184.4

N#Cc1ccc(-c2ccccc2)c(C2CC2)c1

[NH+]#Cc1ccc(-c2ccccc2)c(C2CC2)c1: N; 199.5

CS(=O)CC(N)(C#N)C1CCC1

CS(=O)CC([NH3+])(C#N)C1CCC1: N; 221.0
CS(=[OH+])CC(N)(C#N)C1CCC1: O; 218.9

CCC1CC(O)CO1

CCC1CC(O)C[OH+]1: O; 202.0
CCC1CC([OH2+])CO1: O; 192.4

COC(=O)CC(=O)Nc1cccc(C(C)C)c1

COC(=O)CC(=[OH+])Nc1cccc(C(C)C)c1: O; 218.9